# Conformers, computed (isolated molecules, atoms numbered as in the SMILES, hydrogens last, machine-learned potential, ±0.004 eV)

## C=C(C)C1=NOCC1

conformer	shape	ΔE (eV)
1	C1-C2-C4-N5 -177°	0.000
2	C1-C2-C4-N5 -30°	0.170

## C=CCC1=NOCC1

conformer	shape	ΔE (eV)
1	C1-C2-C3-C4 115°; C2-C3-C4-N5 115°	0.000
2	C1-C2-C3-C4 118°; C2-C3-C4-N5 115°	0.003
3	C1-C2-C3-C4 17°; C2-C3-C4-N5 -112°	0.021
4	C1-C2-C3-C4 -116°; C2-C3-C4-N5 121°	0.039
5	C1-C2-C3-C4 -116°; C2-C3-C4-N5 122°	0.040